Isomers, computed (isolated molecules, 298.15 K):

C14H25N (±0.011 eV):

isomer: enthalpy above the lowest of these (eV)
- C1CC[C@H]2C[C@H]3CCCN[C@H]3CC[C@H]2C1: 0.271
- C1CC[C@H]2C[C@H]3CCCN[C@@H]3CC[C@H]2C1: 0.126
- C1CC[C@H]2C[C@H]3CCCN[C@H]3CC[C@@H]2C1: 0.138
- C1CC[C@H]2C[C@H]3CCCN[C@@H]3CC[C@@H]2C1: 0.000

C14H15NO2 (±0.012 eV):

- N#Cc1ccc([C@@H]2CC[C@@H](C(=O)O)CC2)cc1: 0.000
- N#Cc1ccc([C@@H]2CC[C@H](C(=O)O)CC2)cc1: 0.009

C7H8O6 (±0.02 eV):

- COC(=O)[C@H](O)/C=C/C(=O)C(=O)O: 1.728
- CC(=O)O[C@H](O)/C=C/C(=O)C(=O)O: 1.353
- O=C(O)CCC(=O)C(=O)CC(=O)O: 0.623
- COC(=O)CC(=O)C(=O)CC(=O)O: 1.163
- COC(=O)[C@H]1C(=O)OC[C@@H]1C(=O)O: 0.598
- COC(=O)/C=C/C(=O)OCC(=O)O: 1.225
- O=C(O)C[C@H]1COC(=O)[C@@H]1C(=O)O: 0.000
- COC(=O)COC(=O)/C=C/C(=O)O: 1.231

C18H28Cl2N3P (±0.015 eV):

- C[C@H](CN)[C@@H](c1cc(Cl)nc(/C=N/[C@@H]2CC[C@H](Cl)CC2)c1)P(C)C: 0.033
- C[C@H](CN)[C@H](c1cc(Cl)nc(/C=N/[C@@H]2CC[C@H](Cl)CC2)c1)P(C)C: 0.000
- C[C@H](CN)[C@H](c1cc(Cl)nc(/C=N\[C@@H]2CC[C@@H](Cl)CC2)c1)P(C)C: 0.243
- C[C@H](CN)[C@@H](c1cc(Cl)nc(/C=N/[C@@H]2CC[C@@H](Cl)CC2)c1)P(C)C: 0.095

C8H8F3NOS (±0.03 eV):

- O=C(CC(F)(F)F)NCc1cccs1: 0.092
- C=C[C@H](OC(F)(F)F)S/C=C/CC#N: 2.058
- FC(F)(F)Oc1snc2c1CCCC2: 0.519
- N=C(CC(F)(F)F)OCc1cccs1: 0.819
- O=C(Cc1cccs1)NCC(F)(F)F: 0.000
- FC(F)(F)O[C@H]1CCc2sncc2C1: 0.236

C12H16N2O (±0.011 eV):

- C/N=C(\CCc1ccccc1)NC(C)=O: 0.000
- C/N=C(/CCc1ccccc1)NC(C)=O: 0.056

C16H29ClN2OSSi (±0.014 eV):

- C=C[C@H]1C[C@H](NC[C@@]2([Si](C)(C)C)[C@H](NC(C)=O)C[C@H]2Cl)CS1: 0.084
- C=C[C@H]1C[C@H](NC[C@@]2([Si](C)(C)C)[C@H](Cl)C[C@@H]2NC(C)=O)CS1: 0.003
- C=C[C@H]1C[C@H](NC[C@]2([Si](C)(C)C)[C@@H](Cl)C[C@@H]2NC(C)=O)CS1: 0.074
- C=C[C@H]1C[C@H](NC[C@]2([Si](C)(C)C)[C@H](Cl)C[C@@H]2NC(C)=O)CS1: 0.000

C14H18Cl2N2O2S2 (±0.014 eV):

- CS(=O)(=O)[C@H]1C[C@H]2CCC[C@H]2[C@H](Cl)[C@@H]1Sc1cc(Cl)cnn1: 0.000
- CS(=O)(=O)[C@H]1C[C@H]2CCC[C@@H]2[C@H](Cl)[C@@H]1Sc1cc(Cl)cnn1: 0.055
- CS(=O)(=O)[C@H]1C[C@H]2CCC[C@@H]2[C@H](Cl)[C@H]1Sc1cc(Cl)cnn1: 0.001
- CS(=O)(=O)[C@H]1C[C@H]2CCC[C@H]2[C@H](Cl)[C@H]1Sc1cc(Cl)cnn1: 0.137